# Computed proton affinities of CS(=O)(=O)C1CCC(O)CC1 (gas phase, 298.15 K, ±0.5 kcal/mol)

ion formed	atom	proton affinity (kcal/mol)
CS(=O)(=[OH+])C1CCC(O)CC1	O	199.8